## Computed conformers of CP(C)/C=C/C=C/C=C/OC(F)(F)F (isolated molecules, atoms numbered as in the SMILES, hydrogens last, machine-learned potential, ±0.1 kcal/mol)

{"conformer": "1", "shape": "C1-P2-C4-C5 130°; C4-C5-C6-C7 -180°; C6-C7-C8-C9 -180°; C8-C9-O10-C11 -170°; C9-O10-C11-F12 61°", "energy_above_the_lowest_kcal_per_mol": 0.00}
{"conformer": "2", "shape": "C1-P2-C4-C5 128°; C4-C5-C6-C7 180°; C6-C7-C8-C9 -180°; C8-C9-O10-C11 1°; C9-O10-C11-F12 60°", "energy_above_the_lowest_kcal_per_mol": 1.22}
{"conformer": "3", "shape": "C1-P2-C4-C5 -51°; C4-C5-C6-C7 180°; C6-C7-C8-C9 180°; C8-C9-O10-C11 -180°; C9-O10-C11-F12 -180°", "energy_above_the_lowest_kcal_per_mol": 2.87}
{"conformer": "4", "shape": "C1-P2-C4-C5 131°; C4-C5-C6-C7 -179°; C6-C7-C8-C9 -33°; C8-C9-O10-C11 159°; C9-O10-C11-F12 -179°", "energy_above_the_lowest_kcal_per_mol": 2.93}
{"conformer": "5", "shape": "C1-P2-C4-C5 49°; C4-C5-C6-C7 180°; C6-C7-C8-C9 -180°; C8-C9-O10-C11 0°; C9-O10-C11-F12 60°", "energy_above_the_lowest_kcal_per_mol": 4.12}